# Computed conformers (isolated molecules, atoms numbered as in the SMILES, hydrogens last, ±0.1 kcal/mol)

## C1C[C@@H]2CCSCN[C@@H]2CCO1

| conformer | shape | ΔE (kcal/mol) |
| --- | --- | --- |
| 1 | differs in other angles | 0.00 |
| 2 | differs in other angles | 1.03 |
| 3 | differs in other angles | 2.24 |
| 4 | differs in other angles | 2.91 |
| 5 | differs in other angles | 3.28 |

## F/C=C/CN(c1ncccn1)[C@@H]1CC[C@@H]1C#CC(F)F

| conformer | shape | ΔE (kcal/mol) |
| --- | --- | --- |
| 1 | C2-C3-C4-N5 106°; C3-C4-N5-C6 -84°; C4-N5-C6-N7 -2°; C4-N5-C12-C13 -5° | 0.00 |
| 2 | C2-C3-C4-N5 -125°; C3-C4-N5-C6 -83°; C4-N5-C6-N7 -176°; C4-N5-C12-C13 -12° | 1.03 |
| 3 | C2-C3-C4-N5 -7°; C3-C4-N5-C6 104°; C4-N5-C6-N7 -8°; C4-N5-C12-C13 14° | 1.19 |
| 4 | C2-C3-C4-N5 116°; C3-C4-N5-C6 77°; C4-N5-C6-N7 -164°; C4-N5-C12-C13 -36° | 1.20 |
| 5 | C2-C3-C4-N5 117°; C3-C4-N5-C6 85°; C4-N5-C6-N7 6°; C4-N5-C12-C13 -16° | 1.43 |

## F/C=C/CN(c1ncccn1)[C@@H]1CC[C@H]1C#CC(F)F

| conformer | shape | ΔE (kcal/mol) |
| --- | --- | --- |
| 1 | C2-C3-C4-N5 109°; C3-C4-N5-C6 81°; C4-N5-C6-N7 -172°; C4-N5-C12-C13 -137° | 0.00 |
| 2 | C2-C3-C4-N5 5°; C3-C4-N5-C6 -87°; C4-N5-C6-N7 -178°; C4-N5-C12-C13 65° | 0.92 |
| 3 | C2-C3-C4-N5 3°; C3-C4-N5-C6 -86°; C4-N5-C6-N7 -179°; C4-N5-C12-C13 62° | 1.10 |
| 4 | C2-C3-C4-N5 113°; C3-C4-N5-C6 -82°; C4-N5-C6-N7 178°; C4-N5-C12-C13 66° | 1.16 |
| 5 | C2-C3-C4-N5 108°; C3-C4-N5-C6 -75°; C4-N5-C6-N7 -23°; C4-N5-C12-C13 147° | 1.29 |

## F/C=C\CN(c1ncccn1)[C@@H]1CC[C@H]1C#CC(F)F

| conformer | shape | ΔE (kcal/mol) |
| --- | --- | --- |
| 1 | C2-C3-C4-N5 120°; C3-C4-N5-C6 81°; C4-N5-C6-N7 178°; C4-N5-C12-C13 43° | 0.00 |
| 2 | C2-C3-C4-N5 -112°; C3-C4-N5-C6 -86°; C4-N5-C6-N7 179°; C4-N5-C12-C13 -118° | 0.71 |
| 3 | C2-C3-C4-N5 119°; C3-C4-N5-C6 82°; C4-N5-C6-N7 -175°; C4-N5-C12-C13 92° | 0.81 |
| 4 | C2-C3-C4-N5 114°; C3-C4-N5-C6 74°; C4-N5-C6-N7 -162°; C4-N5-C12-C13 -43° | 1.05 |

## C1CS[C@@H]2C[C@@H]3CNC[C@@H]3C[C@@H]2C1

| conformer | shape | ΔE (kcal/mol) |
| --- | --- | --- |
| 1 | C5 on C4 equatorial; C11 on C12 axial; S3 on C4 axial; C7 on C6 axial; C9 on C10 equatorial; C13 on C12 equatorial | 0.00 |
| 2 | differs in other angles | 2.68 |
| 3 | differs in other angles | 3.75 |
| 4 | differs in other angles | 4.14 |
| 5 | differs in other angles | 5.26 |

## C1CS[C@@H]2C[C@@H]3CNC[C@@H]3C[C@H]2C1

| conformer | shape | ΔE (kcal/mol) |
| --- | --- | --- |
| 1 | C5 on C4 equatorial; C11 on C12 equatorial; S3 on C4 equatorial; C7 on C6 equatorial; C9 on C10 axial; C13 on C12 equatorial | 0.00 |
| 2 | differs in other angles | 4.50 |
| 3 | differs in other angles | 4.67 |
| 4 | differs in other angles | 5.20 |
| 5 | differs in other angles | 7.43 |